Conformers, computed (gas phase, atoms numbered as in the SMILES, hydrogens last, ±0.4 kJ/mol)

C=C[C@@H](OC(=O)CN)OC(F)(F)F:

conformer	shape	ΔE (kJ/mol)
1	C1-C2-C3-O4 8°; C2-C3-O4-C5 -130°; C3-O4-C5-O6 7°; O4-C5-C7-N8 -176°; C5-C7-N8-H20 -56°	0.00
2	C1-C2-C3-O4 113°; C2-C3-O4-C5 -105°; C3-O4-C5-O6 5°; O4-C5-C7-N8 -161°; C5-C7-N8-H20 -40°	5.02
3	C1-C2-C3-O4 112°; C2-C3-O4-C5 -104°; C3-O4-C5-O6 3°; O4-C5-C7-N8 30°; C5-C7-N8-H20 60°	5.87
4	C1-C2-C3-O4 10°; C2-C3-O4-C5 -127°; C3-O4-C5-O6 5°; O4-C5-C7-N8 166°; C5-C7-N8-H20 156°	7.06
5	C1-C2-C3-O4 124°; C2-C3-O4-C5 -156°; C3-O4-C5-O6 6°; O4-C5-C7-N8 -161°; C5-C7-N8-H20 -159°	8.32

C=C[C@@H](OC(=O)CN)c1ccco1:

conformer	shape	ΔE (kJ/mol)
1	C1-C2-C3-O4 121°; C2-C3-O4-C5 -155°; C3-O4-C5-O6 3°; O4-C5-C7-N8 -179°; C5-C7-N8-H20 58°	0.00
2	C1-C2-C3-O4 -138°; C2-C3-O4-C5 -152°; C3-O4-C5-O6 3°; O4-C5-C7-N8 -179°; C5-C7-N8-H20 57°	2.49
3	C1-C2-C3-O4 -130°; C2-C3-O4-C5 -83°; C3-O4-C5-O6 -1°; O4-C5-C7-N8 174°; C5-C7-N8-H20 -61°	3.91
4	C1-C2-C3-O4 3°; C2-C3-O4-C5 -155°; C3-O4-C5-O6 4°; O4-C5-C7-N8 -161°; C5-C7-N8-H20 -156°	5.81
5	C1-C2-C3-O4 119°; C2-C3-O4-C5 -154°; C3-O4-C5-O6 2°; O4-C5-C7-N8 23°; C5-C7-N8-H20 61°	6.12

C=C[C@@H](OC(=O)CNC(C)=O)C(=C)C:

conformer	shape	ΔE (kJ/mol)
1	C1-C2-C3-O4 -1°; C2-C3-O4-C5 -149°; C3-O4-C5-O6 3°; O4-C5-C7-N8 -180°; C5-C7-N8-C9 175°	0.00
2	C1-C2-C3-O4 130°; C2-C3-O4-C5 -149°; C3-O4-C5-O6 3°; O4-C5-C7-N8 -179°; C5-C7-N8-C9 -172°	1.98
3	C1-C2-C3-O4 -142°; C2-C3-O4-C5 -150°; C3-O4-C5-O6 4°; O4-C5-C7-N8 -177°; C5-C7-N8-C9 -174°	2.37
4	C1-C2-C3-O4 -2°; C2-C3-O4-C5 -155°; C3-O4-C5-O6 6°; O4-C5-C7-N8 3°; C5-C7-N8-C9 73°	4.29
5	C1-C2-C3-O4 -6°; C2-C3-O4-C5 -89°; C3-O4-C5-O6 -1°; O4-C5-C7-N8 -179°; C5-C7-N8-C9 -179°	5.62

C=C[C@@H](OC(=O)CNC(C)=O)c1ccc(C)cc1:

conformer	shape	ΔE (kJ/mol)
1	C1-C2-C3-O4 1°; C2-C3-O4-C5 -154°; C3-O4-C5-O6 4°; O4-C5-C7-N8 -178°; C5-C7-N8-C9 -177°	0.00
2	C1-C2-C3-O4 0°; C2-C3-O4-C5 -156°; C3-O4-C5-O6 4°; O4-C5-C7-N8 -178°; C5-C7-N8-C9 -179°	0.01
3	C1-C2-C3-O4 0°; C2-C3-O4-C5 -156°; C3-O4-C5-O6 4°; O4-C5-C7-N8 -179°; C5-C7-N8-C9 172°	1.13
4	C1-C2-C3-O4 115°; C2-C3-O4-C5 -86°; C3-O4-C5-O6 -3°; O4-C5-C7-N8 180°; C5-C7-N8-C9 175°	2.74
5	C1-C2-C3-O4 113°; C2-C3-O4-C5 -86°; C3-O4-C5-O6 -3°; O4-C5-C7-N8 179°; C5-C7-N8-C9 -172°	3.97